Isomers (calculated, isolated molecules, 298.15 K, from a machine-learned potential, ±0.01 eV)

**C17H18O**

isomer: ΔH relative to the lowest isomer listed (eV)
COC/C=C/c1cccc(Cc2ccccc2)c1: 0.014
COC/C=C\c1cccc(Cc2ccccc2)c1: 0.000

**C9H17N3O**

N#C[C@H]1CNCNCC[C@H]1CCO: 0.000
N#C[C@H]1CNCNCC[C@@H]1CCO: 0.023

**C8H15N**

C[C@H]1NCC[C@H]2CC[C@H]21: 0.000
C[C@H]1NCC[C@H]2CC[C@@H]21: 0.287
C[C@H]1NCC[C@@H]2CC[C@H]21: 0.380
C[C@H]1NCC[C@@H]2CC[C@@H]21: 0.002